# Isomers of C10H8O2, computed (gas phase, 298.15 K, machine-learned potential, ±2 kJ/mol)

| isomer | enthalpy above the lowest of these (kJ/mol) |
| --- | --- |
| C#CCC(=O)c1cccc(O)c1 | 156 |
| O=C=C/C=C\Oc1ccccc1 | 150 |
| Oc1cocc1-c1ccccc1 | 65 |
| Cc1cc2ccc(C=O)cc2o1 | 0 |